Conformers of Cc1ccc2c(C3CC3)c[nH]c2c1 (computed, gas phase, atoms numbered as in the SMILES, hydrogens last, from a machine-learned potential, ±0.004 eV):

| conformer | shape | energy above the lowest (eV) |
| --- | --- | --- |
| 1 | C5-C6-C7-C8 -152° | 0.000 |
| 2 | C5-C6-C7-C8 35° | 0.024 |